Calculated isomers of C8H10BNO2 (gas phase, 298.15 K, from a machine-learned potential, ±0.2 kcal/mol)

isomer: relative enthalpy (kcal/mol)
- OB(O)[C@H]1N[C@@H]1c1ccccc1: 0.0
- OB(O)[C@H]1N[C@H]1c1ccccc1: 0.4